Calculated geometry and vibrations of CC(C)N(C(=O)O)c1ccc(Cl)cc1, C10H12ClNO2 (isolated molecules, Å, at the energy minimum)

Frequencies (harmonic, cm-1): 19, 33, 55, 82, 113, 166, 178, 245, 258, 278, 310, 346, 354, 364, 424, 461, 495, 506, 530, 546, 595, 646, 670, 739, 764, 781, 838, 850, 898, 935, 958, 965, 983, 987, 1036, 1080, 1116, 1120, 1156, 1166, 1188, 1210, 1251, 1294, 1309, 1320, 1370, 1405, 1409, 1423, 1429, 1469, 1493, 1498, 1508, 1517, 1536, 1620, 1644, 1784, 3036, 3042, 3100, 3115, 3124, 3128, 3129, 3199, 3200, 3216, 3217, 3811
Zero-point energy: 130.2 kcal/mol
Entropy at 298.15 K (vibrations below 60 cm^-1 counted as 60): 489.8 J/(mol K)
Rotational constants (GHz): 1.187, 0.331, 0.302

26
CC(C)N(C(=O)O)c1ccc(Cl)cc1
C 0.772 -2.338 0.653
H 1.776 -2.164 1.038
C -0.803 -1.884 -1.257
C -1.910 2.181 -0.103
Cl -2.992 3.396 2.050
O 3.023 -0.510 -1.369
C 0.017 0.859 1.412
C 2.138 0.199 -0.941
C 0.588 -1.651 -0.693
C -0.995 1.337 -0.719
H -0.915 -1.413 -2.232
H -1.573 -1.492 -0.592
C -0.894 1.700 2.040
H 0.628 -3.412 0.544
H 0.777 0.355 1.991
O 2.297 1.531 -0.756
H -2.659 2.703 -0.679
C -0.033 0.671 0.034
C -1.852 2.351 1.274
H 0.045 -1.973 1.380
H 3.203 1.709 -1.030
H 1.328 -2.040 -1.388
H -0.971 -2.954 -1.370
N 0.887 -0.212 -0.607
H -1.019 1.196 -1.790
H -0.863 1.853 3.108